Calculated conformers (isolated molecules, atoms numbered as in the SMILES, hydrogens last, ±0.4 kJ/mol):

O=C/C=C\C=C\F

conformer: shape | energy above the lowest (kJ/mol)
- 1: O1-C2-C3-C4 180°; C3-C4-C5-C6 -180° | 0.00
- 2: O1-C2-C3-C4 171°; C3-C4-C5-C6 -44° | 12.39
- 3: O1-C2-C3-C4 0°; C3-C4-C5-C6 0° | 15.00

O=C(Nc1ncc(O[C@H]2CCCC[C@@H]2CO)cn1)c1ncco1

- 1: O1-C2-N3-C4 -1°; C2-N3-C4-N5 -4°; C6-C7-O8-C9 5°; C7-O8-C9-C10 77°; C13-C14-C15-O16 60°; O8 on C9 equatorial; C15 on C14 equatorial | 0.00
- 2: O1-C2-N3-C4 2°; C2-N3-C4-N5 176°; C6-C7-O8-C9 1°; C7-O8-C9-C10 79°; C13-C14-C15-O16 61°; O8 on C9 equatorial; C15 on C14 equatorial | 2.57
- 3: O1-C2-N3-C4 -1°; C2-N3-C4-N5 14°; C6-C7-O8-C9 -83°; C7-O8-C9-C10 -47°; C13-C14-C15-O16 171°; O8 on C9 equatorial; C15 on C14 equatorial | 3.58
- 4: O1-C2-N3-C4 -2°; C2-N3-C4-N5 -7°; C6-C7-O8-C9 13°; C7-O8-C9-C10 134°; C13-C14-C15-O16 63°; O8 on C9 equatorial; C15 on C14 equatorial | 4.68
- 5: O1-C2-N3-C4 0°; C2-N3-C4-N5 172°; C6-C7-O8-C9 8°; C7-O8-C9-C10 73°; C13-C14-C15-O16 -65°; O8 on C9 axial; C15 on C14 axial | 11.14

O=Cc1cncc(O[C@H]2C[C@]3(F)CCC[C@H]23)c1

- 1: O1-C2-C3-C4 -180°; C6-C7-O8-C9 178°; C7-O8-C9-C10 -173° | 0.00
- 2: O1-C2-C3-C4 -180°; C6-C7-O8-C9 179°; C7-O8-C9-C10 -173° | 4.06
- 3: O1-C2-C3-C4 -180°; C6-C7-O8-C9 -179°; C7-O8-C9-C10 73° | 6.42
- 4: O1-C2-C3-C4 0°; C6-C7-O8-C9 2°; C7-O8-C9-C10 73° | 7.60
- 5: O1-C2-C3-C4 1°; C6-C7-O8-C9 -2°; C7-O8-C9-C10 -173° | 7.75

O=Cc1cncc(O[C@H]2C[C@]3(F)CCC[C@@H]23)c1

- 1: O1-C2-C3-C4 -179°; C6-C7-O8-C9 179°; C7-O8-C9-C10 -168° | 0.00
- 2: O1-C2-C3-C4 179°; C6-C7-O8-C9 -180°; C7-O8-C9-C10 76° | 3.80
- 3: O1-C2-C3-C4 -179°; C6-C7-O8-C9 -4°; C7-O8-C9-C10 -167° | 5.43

O=Cc1cncc(O[C@H]2C[C@@]3(F)CCC[C@@H]23)c1

- 1: O1-C2-C3-C4 -179°; C6-C7-O8-C9 -175°; C7-O8-C9-C10 179° | 0.00
- 2: O1-C2-C3-C4 180°; C6-C7-O8-C9 -180°; C7-O8-C9-C10 72° | 2.00
- 3: O1-C2-C3-C4 -179°; C6-C7-O8-C9 -1°; C7-O8-C9-C10 74° | 5.90
- 4: O1-C2-C3-C4 0°; C6-C7-O8-C9 -175°; C7-O8-C9-C10 179° | 6.61
- 5: O1-C2-C3-C4 0°; C6-C7-O8-C9 6°; C7-O8-C9-C10 178° | 6.69

c1cc2nsnc2nc1CN[C@H]1CCNCN1

- 1: N8-C9-C10-N11 118°; C9-C10-N11-C12 172°; C10-N11-C12-C13 163°; N11 on C12 equatorial | 0.00
- 2: N8-C9-C10-N11 -142°; C9-C10-N11-C12 84°; C10-N11-C12-C13 165°; N11 on C12 equatorial | 1.87
- 3: N8-C9-C10-N11 -120°; C9-C10-N11-C12 -170°; C10-N11-C12-C13 -179°; N11 on C12 equatorial | 3.88
- 4: N8-C9-C10-N11 102°; C9-C10-N11-C12 -68°; C10-N11-C12-C13 -56°; N11 on C12 equatorial | 8.51
- 5: N8-C9-C10-N11 -1°; C9-C10-N11-C12 -68°; C10-N11-C12-C13 -22°; N11 on C12 equatorial; hydrogen bond N17-H···N8 2.21 Å | 10.12